Computed bond lengths and angles of ClC1C=CC=CC=C1 (isolated molecules, atoms numbered as in the SMILES, hydrogens last):

| bond | length (Å) |
| --- | --- |
| Cl1-C2 | 1.828 |
| C2-C3 | 1.489 |
| C3=C4 | 1.347 |
| C4-C5 | 1.439 |
| C5=C6 | 1.356 |
| C6-C7 | 1.439 |
| C7=C8 | 1.347 |
| C8-C2 | 1.489 |
| C2-H9 | 1.084 |
| C3-H10 | 1.082 |
| C4-H11 | 1.083 |
| C5-H12 | 1.082 |
| C6-H13 | 1.082 |
| C7-H14 | 1.083 |
| C8-H15 | 1.082 |

| angle | value (degrees) |
| --- | --- |
| Cl1-C2-C3 | 110.5 |
| Cl1-C2-C8 | 110.6 |
| C3-C2-C8 | 113.0 |
| C2-C3-C4 | 125.2 |
| C3-C4-C5 | 127.2 |
| C4-C5-C6 | 126.4 |
| C5-C6-C7 | 126.4 |
| C6-C7-C8 | 127.2 |
| C7-C8-C2 | 125.2 |